## Enthalpies of isomers, calculated (isolated molecules, 298.15 K)

### C9H18F2N2O (±0.01 eV)

isomer	enthalpy above the lowest of these (eV)
CC(C)(C)ON[C@@H]1CCN[C@@H]1C(F)F	0.016
CC(C)(C)ON[C@@H]1CCN[C@H]1C(F)F	0.000

### C6H14NP (±0.008 eV)

isomer	enthalpy above the lowest of these (eV)
C/C(=C\CN)P(C)C	0.012
C/C(=C/CN)P(C)C	0.000

### C11H21N3O2 (±0.011 eV)

isomer	enthalpy above the lowest of these (eV)
N[C@@H]1CCCCN1C(=O)N[C@@H]1CC[C@H](O)C1	0.140
N[C@@H]1CCCCN1C(=O)N[C@@H]1CC[C@@H](O)C1	0.100
N[C@@H]1CCCCN1C(=O)N[C@H]1CC[C@H](O)C1	0.095
N[C@@H]1CCCCN1C(=O)N[C@H]1CC[C@@H](O)C1	0.000

### C7H14N2O2S (±0.01 eV)

isomer	enthalpy above the lowest of these (eV)
C[N@@]1[C@H]2CCCC[C@@]21S(N)(=O)=O	1.881
C[N@@]1[C@@H]2CCCC[C@]21S(N)(=O)=O	1.521
C[N@@]1[C@H]2CCCC[C@]21S(N)(=O)=O	0.098
C[N@@]1[C@@H]2CCCC[C@@]21S(N)(=O)=O	0.000

### C7H9NOS (±0.02 eV)

isomer	enthalpy above the lowest of these (eV)
CC(=O)c1cscc1CN	0.692
CC(=O)Nc1cscc1C	0.121
CCc1cscc1C(N)=O	0.000

### C6H9F3O2 (±0.009 eV)

isomer	enthalpy above the lowest of these (eV)
OCC/C=C(/O)CC(F)(F)F	0.177
OCC/C=C(\O)CC(F)(F)F	0.000